Computed electron affinities of radicals (gas phase, 298.15 K, from a machine-learned potential, ±0.4 kcal/mol):

{"radical": "[NH]Nc1nncs1", "anion": "[NH-]Nc1nncs1", "electron_affinity_kcal_per_mol": 28.9}
{"radical": "N[N]c1nncs1", "anion": "N[N-]c1nncs1", "electron_affinity_kcal_per_mol": 41.6}
{"radical": "[O]C=CCC1CC1", "anion": "[O-]C=CCC1CC1", "electron_affinity_kcal_per_mol": 41.8}
{"radical": "N#C[CH]C=CCC=O", "anion": "N#C[CH-]C=CCC=O", "electron_affinity_kcal_per_mol": 46.8}
{"radical": "N#CCC=C[CH]C=O", "anion": "N#CCC=C[CH-]C=O", "electron_affinity_kcal_per_mol": 51.6}